Reaction enthalpies from bond strengths, computed (isolated molecules, 298.15 K, bond dissociation enthalpies in kJ/mol, ±2 kJ/mol):

CC(=O)ON1CC1C(C)=O + ammonia (N) -> CC(=O)ON + CC(=O)C1CN1; broken O-N in CC(=O)ON1CC1C(C)=O 217, N-H in ammonia (N) 449; formed O-N in CC(=O)ON 238, N-H in CC(=O)C1CN1 406; ΔH 666 - 644 = 22 kJ/mol

CC(C)N1CC1 + methane (C) -> CN1CC1 + propane (CCC); broken N-C in CC(C)N1CC1 335, C-H in methane (C) 438; formed N-C in CN1CC1 325, C-H in propane (CCC) 412; ΔH 773 - 737 = 36 kJ/mol